Bond lengths and angles of C[S@@](=O)C[C@@H](O)[C@H](O)CCO (calculated, isolated molecules, atoms numbered as in the SMILES, hydrogens last)

| bond | length (Å) |
| --- | --- |
| C1-S2 | 1.791 |
| S2=O3 | 1.495 |
| S2-C4 | 1.804 |
| C4-C5 | 1.523 |
| C5-O6 | 1.419 |
| C5-C7 | 1.523 |
| C7-O8 | 1.417 |
| C7-C9 | 1.520 |
| C9-C10 | 1.513 |
| C10-O11 | 1.430 |
| C1-H12 | 1.088 |
| C1-H13 | 1.089 |
| C1-H14 | 1.087 |
| C4-H15 | 1.089 |
| C4-H16 | 1.091 |
| C5-H17 | 1.094 |
| O6-H18 | 0.970 |
| C7-H19 | 1.097 |
| O8-H20 | 0.963 |
| C9-H21 | 1.091 |
| C9-H22 | 1.091 |
| C10-H23 | 1.092 |
| C10-H24 | 1.092 |
| O11-H25 | 0.958 |

| angle | value (degrees) |
| --- | --- |
| C1-S2-O3 | 106.5 |
| C1-S2-C4 | 97.0 |
| O3-S2-C4 | 106.4 |
| S2-C4-C5 | 108.3 |
| C4-C5-O6 | 110.7 |
| C4-C5-C7 | 112.9 |
| O6-C5-C7 | 104.7 |
| C5-C7-O8 | 108.4 |
| C5-C7-C9 | 116.2 |
| O8-C7-C9 | 107.0 |
| C7-C9-C10 | 115.2 |
| C9-C10-O11 | 108.1 |